Effects of one substituent, calculated (isolated molecules, 298.15 K, from a machine-learned potential, ±0.5 kcal/mol)

Bond dissociation enthalpy

substituent: molecule; product; bond dissociation enthalpy (kcal/mol)
- cyclobutyl: N#Cc1cccc(C2CCC2)c1; N#Cc1cc[c]c(C2CCC2)c1 + [H]; 112.5
- phenyl: N#Cc1cccc(-c2ccccc2)c1; N#Cc1cc[c]c(-c2ccccc2)c1 + [H]; 113.0
- hydroxymethyl: N#Cc1cccc(CO)c1; N#Cc1cc[c]c(CO)c1 + [H]; 113.0
- formyl: N#Cc1cccc(C=O)c1; N#Cc1cc[c]c(C=O)c1 + [H]; 114.1
- cyano: N#Cc1cccc(C#N)c1; N#Cc1[c]ccc(C#N)c1 + [H]; 115.1

- phenyl: SCOCc1ccccc1; SCO[CH]c1ccccc1 + [H]; 84.9
- methoxycarbonyl: COC(=O)COCS; COC(=O)[CH]OCS + [H]; 89.1
- aminomethyl: NCCOCS; NC[CH]OCS + [H]; 96.7
- H: COCS; [CH2]OCS + [H]; 97.2
- methoxy: COCOCS; CO[CH]OCS + [H]; 98.0

Proton affinity

substituent: molecule; product; proton affinity (kcal/mol)
- trifluoromethyl: N#Cc1coc(C(F)(F)F)n1; N#Cc1coc(C(F)(F)F)[nH+]1; 185.9
- chloro: N#Cc1coc(Cl)n1; N#Cc1coc(Cl)[nH+]1; 192.5
- methoxycarbonyl: COC(=O)c1nc(C#N)co1; COC(=O)c1[nH+]c(C#N)co1; 198.2
- methoxy: COc1nc(C#N)co1; COc1[nH+]c(C#N)co1; 203.0
- benzyl: N#Cc1coc(Cc2ccccc2)n1; N#Cc1coc(Cc2ccccc2)[nH+]1; 208.8